Enthalpies of isomers (calculated, isolated molecules, 298.15 K)

C16H26N3O2PS (±0.014 eV)

| isomer | relative enthalpy (eV) |
| --- | --- |
| CN(C)[C@@]1(NN)CC[C@](OC(=O)c2ccccc2)(P(C)C)CS1 | 0.000 |
| CN(C)[C@@]1(NN)CC[C@@](OC(=O)c2ccccc2)(P(C)C)CS1 | 0.107 |

C18H18N4O (±0.04 eV)

| isomer | relative enthalpy (eV) |
| --- | --- |
| CNc1c2c(cc3nnoc13)[C@@H](/C=N/c1ccccc1)CCC2 | 0.000 |
| CC(C)ONc1cc(/N=C/c2cnccn2)cc2ccccc12 | 0.160 |